Calculated reaction enthalpies from bond strengths (gas phase, 298.15 K, bond dissociation enthalpies in kJ/mol, machine-learned potential, ±2 kJ/mol)

N#CCC(=O)C=O + bromine (BrBr) → N#CCC(=O)Br + O=CBr
Broken: C-C in N#CCC(=O)C=O 305, Br-Br in bromine (BrBr) 192
Formed: C-Br in N#CCC(=O)Br 285, C-Br in O=CBr 283
ΔH = 497 - 568 = -71 kJ/mol

Cc1sncc1CNN + chlorine (ClCl) → Cc1sncc1Cl + NNCCl
Broken: C-C in Cc1sncc1CNN 415, Cl-Cl in chlorine (ClCl) 242
Formed: C-Cl in Cc1sncc1Cl 413, C-Cl in NNCCl 344
ΔH = 657 - 757 = -100 kJ/mol

CSc1cc(C=O)on1 + hydrogen ([H][H]) → CSc1ccon1 + formaldehyde (C=O)
Broken: C-C in CSc1cc(C=O)on1 425, H-H in hydrogen ([H][H]) 435
Formed: C-H in CSc1ccon1 495, C-H in formaldehyde (C=O) 368
ΔH = 860 - 863 = -3 kJ/mol